## Computed geometry and vibrations (isolated molecules, Å, at the energy minimum)

### CS[C@H]1CCCC[C@@H]1[N+](=O)[O-], C7H13NO2S

Frequencies (harmonic, cm-1): 58, 76, 87, 142, 148, 192, 233, 265, 284, 328, 346, 391, 445, 503, 526, 717, 723, 749, 771, 826, 864, 883, 918, 957, 968, 980, 988, 1033, 1068, 1076, 1116, 1145, 1153, 1236, 1251, 1270, 1307, 1315, 1327, 1358, 1368, 1375, 1380, 1386, 1391, 1412, 1480, 1491, 1494, 1496, 1500, 1510, 1614, 3026, 3030, 3035, 3048, 3050, 3059, 3088, 3091, 3099, 3103, 3117, 3139, 3146
Zero-point energy: 127.2 kcal/mol
Entropy at 298.15 K (vibrations below 60 cm^-1 counted as 60): 440.3 J/(mol K)
Rotational constants (GHz): 1.129, 0.924, 0.622

24
CS[C@H]1CCCC[C@@H]1[N+](=O)[O-] C7H13NO2S
H 1.9370 -1.6834 -1.4154
H 1.8502 0.2607 -0.2595
H -1.8249 1.2366 0.9814
C -1.3437 1.2242 0.0022
H 0.3309 -2.3205 -1.8807
O -2.3422 -1.6894 -1.2995
H -2.0895 1.5124 -0.7395
H 1.6143 -3.4170 -1.3588
C 0.9063 1.7413 0.9836
C 1.1772 -2.4330 -1.2071
C 0.1714 -0.6591 0.7264
N -2.0524 -1.1181 -0.2590
H 0.2758 2.2055 -1.0204
H -0.4991 3.1902 0.2068
H 2.0791 -0.0231 1.4567
C -0.8701 -0.1949 -0.2837
H -0.4852 -0.2712 -1.2984
S 0.6540 -2.3935 0.5182
H -0.2960 -0.6470 1.7140
O -2.6550 -1.2255 0.7961
C -0.1564 2.1801 -0.0161
H 0.4976 1.8071 1.9955
H 1.7660 2.4104 0.9432
C 1.3544 0.3073 0.7142

### Cl[C@H]1CCCC[C@@H]1c1ccccc1, C12H15Cl

Frequencies (harmonic, cm-1): 36, 69, 89, 146, 200, 230, 262, 328, 350, 364, 407, 410, 461, 502, 540, 628, 630, 710, 758, 769, 797, 847, 855, 863, 891, 921, 936, 971, 985, 1004, 1005, 1020, 1052, 1064, 1074, 1094, 1118, 1133, 1150, 1173, 1201, 1219, 1234, 1244, 1263, 1299, 1314, 1319, 1347, 1361, 1366, 1376, 1379, 1389, 1406, 1487, 1490, 1492, 1496, 1507, 1534, 1633, 1654, 3020, 3021, 3026, 3031, 3038, 3074, 3080, 3082, 3086, 3100, 3167, 3173, 3186, 3195, 3207
Zero-point energy: 152.0 kcal/mol
Entropy at 298.15 K (vibrations below 60 cm^-1 counted as 60): 441.8 J/(mol K)
Rotational constants (GHz): 1.186, 0.478, 0.397

28
Cl[C@H]1CCCC[C@@H]1c1ccccc1 C12H15Cl
H -0.3112 0.1880 3.3278
H -0.7125 2.4960 2.5186
H -1.7924 -1.7419 -4.4016
C 0.5335 0.7894 2.9790
H 1.8959 -0.9017 2.9455
C -1.2661 -1.1404 -1.1074
H -0.9030 2.0042 0.0752
H 1.1752 0.7122 -2.5276
C -0.5668 1.2372 0.7745
H 0.1426 -0.2059 -4.5717
H -1.4504 0.6517 1.0454
C 1.5500 -0.1095 2.2821
H -1.6730 -1.4077 -0.1403
C -0.2566 -0.4708 -3.6028
H 0.8632 2.5147 1.7441
H 2.4260 0.4777 1.9953
Cl 2.2070 -1.7407 0.2277
C -0.1747 -0.2740 -1.1899
C -1.8435 -1.6692 -2.2551
C 0.3222 0.0504 -2.4497
C 0.0294 1.8656 2.0269
H -2.6860 -2.3413 -2.1715
H 0.9886 1.2382 3.8622
C 0.4362 0.3248 0.0522
C 0.9570 -0.7276 1.0280
H 0.1559 -1.4188 1.2908
C -1.3417 -1.3333 -3.5084
H 1.2952 0.9328 -0.2494

### FC(F)(F)[C@H]1CCCC[C@@H]1C(F)(F)F, C8H10F6

Frequencies (harmonic, cm-1): 52, 53, 85, 150, 167, 182, 234, 281, 307, 314, 328, 379, 425, 469, 494, 540, 545, 568, 594, 636, 719, 723, 791, 819, 835, 881, 902, 932, 934, 1035, 1062, 1075, 1095, 1126, 1153, 1168, 1180, 1191, 1217, 1220, 1282, 1284, 1313, 1331, 1344, 1358, 1375, 1382, 1399, 1405, 1416, 1454, 1498, 1500, 1505, 1516, 3050, 3053, 3063, 3064, 3077, 3079, 3091, 3100, 3112, 3114
Zero-point energy: 114.4 kcal/mol
Entropy at 298.15 K (vibrations below 60 cm^-1 counted as 60): 452.5 J/(mol K)
Rotational constants (GHz): 0.983, 0.553, 0.455

24
FC(F)(F)[C@H]1CCCC[C@@H]1C(F)(F)F C8H10F6
C 0.1105 0.9907 0.5136
F 1.9767 2.3119 1.0801
F -2.4889 0.1176 -0.5303
H 1.0816 0.0554 -2.7045
C 0.0953 -1.3248 -1.3693
H -0.4925 -0.4927 1.9546
C -2.1091 -0.1584 0.7263
H -0.7427 -2.3924 0.3208
H -0.5569 1.3644 -1.4749
F -2.7572 -1.2689 1.0937
H 1.9835 -0.3042 -1.2450
C -0.6110 -0.3210 0.8835
F 2.2685 0.1806 1.1499
C 0.9815 -0.1146 -1.6324
H -0.8743 -1.1786 -1.8476
F -2.5744 0.8364 1.4948
H 1.0398 1.9969 -1.1449
C -0.0818 -1.5483 0.1293
H -0.5089 1.8296 0.8350
C 0.3913 1.1362 -0.9882
F 1.0823 1.1539 2.6570
H 0.8862 -1.8026 0.5612
C 1.3654 1.1528 1.3467
H 0.5352 -2.2198 -1.8094

### F[C@H]1CCCC[C@H]1Br, C6H10BrF

Frequencies (harmonic, cm-1): 110, 165, 189, 256, 279, 308, 384, 475, 538, 660, 720, 826, 831, 878, 909, 924, 992, 1018, 1050, 1085, 1095, 1133, 1177, 1213, 1236, 1275, 1296, 1338, 1363, 1372, 1374, 1390, 1399, 1409, 1481, 1494, 1496, 1508, 3023, 3038, 3050, 3060, 3082, 3087, 3092, 3095, 3101, 3115
Zero-point energy: 96.3 kcal/mol
Entropy at 298.15 K (vibrations below 60 cm^-1 counted as 60): 369.3 J/(mol K)
Rotational constants (GHz): 2.796, 0.849, 0.729

18
F[C@H]1CCCC[C@H]1Br C6H10BrF
C 1.3005 -0.6915 -0.2456
C -1.2206 0.7242 0.3028
H -2.0456 0.9741 0.9682
C 1.2727 0.8189 -0.0352
C -0.0219 -1.1961 -0.7960
H 1.4910 -1.2005 0.7030
F -0.2105 -0.6368 -2.0555
Br -2.8541 -1.4514 -0.5917
H 0.2619 0.8026 1.8655
H 0.0752 2.3052 0.9800
C -1.1634 -0.7791 0.1090
H 2.2197 1.1487 0.3921
H 2.0935 -0.9802 -0.9351
H -1.0428 -1.2879 1.0644
H -1.4190 1.1950 -0.6607
H -0.0156 -2.2777 -0.9280
C 0.1112 1.2218 0.8662
H 1.1676 1.3109 -1.0035